# Geometry of CCC/C(=N\C[C@H]1CO1)OC, C8H15NO2, computed (isolated molecules, Å, at the energy minimum)

Rotational constants (GHz): 1.111, 0.950, 0.621

26
C8H15NO2
C -1.45 -0.07 1.40
H 0.71 -1.87 -1.72
C 0.96 0.93 -1.74
H -0.28 0.48 -3.49
H -3.51 -0.11 2.07
H 2.91 -1.41 2.35
H -0.28 -2.01 -3.27
H -0.83 1.45 0.02
H -0.22 1.68 1.66
H 1.79 1.22 -2.39
C -0.42 0.94 0.89
H 2.57 -1.75 0.63
N 1.51 0.26 -0.58
H -1.06 -0.55 2.30
C 0.04 0.05 -2.55
O 1.40 -0.33 1.60
C 0.88 0.29 0.52
H 0.42 1.85 -1.49
H -3.19 1.05 0.79
C 2.66 -0.98 1.39
O -1.00 -0.61 -1.84
H 3.41 -0.26 1.08
H -2.67 1.39 2.44
C 0.04 -1.40 -2.43
H -1.58 -0.85 0.65
C -2.78 0.60 1.69